## Isomers, calculated (isolated molecules, 298.15 K, ±1.1 kJ/mol)

### C5H8FNO3

isomer,enthalpy above the lowest of these (kJ/mol)
COCC(=O)O/N=C/CF,3
COCC(=O)O/N=C\CF,0

### C19H26N4

isomer,enthalpy above the lowest of these (kJ/mol)
CN[C@@H]1C[C@@H]([C@H](C)[C@H]2CCc3ccncc3C2)Cc2[nH]cnc21,5
CN[C@@H]1C[C@@H]([C@H](C)[C@@H]2CCc3ccncc3C2)Cc2[nH]cnc21,5
CN[C@@H]1C[C@H]([C@H](C)[C@@H]2CCc3ccncc3C2)Cc2[nH]cnc21,2
CN[C@@H]1C[C@@H]([C@@H](C)[C@H]2CCc3ccncc3C2)Cc2[nH]cnc21,0